Relaxed molecules: calculated positions (Å); atoms in the order of the SMILES, hydrogens last

# C#CC[C@H]1CC[C@@H](CC(C)=O)C1

28
C#CC[C@H]1CC[C@@H](CC(C)=O)C1
C -2.290 3.030 -0.661
C -2.628 1.885 -0.490
C -3.001 0.485 -0.292
C -1.829 -0.478 -0.510
C -1.198 -0.379 -1.922
C 0.307 -0.179 -1.694
C 0.561 -0.749 -0.298
C 1.882 -0.320 0.304
C 2.208 -0.979 1.628
C 3.358 -0.385 2.401
O 1.589 -1.934 2.042
C -0.668 -0.266 0.469
H -2.010 4.044 -0.804
H -3.811 0.238 -0.981
H -3.395 0.362 0.718
H -2.221 -1.487 -0.366
H -1.627 0.442 -2.494
H -1.384 -1.297 -2.480
H 0.922 -0.645 -2.464
H 0.540 0.889 -1.684
H 0.535 -1.842 -0.342
H 2.712 -0.553 -0.372
H 1.908 0.767 0.438
H 4.221 -0.233 1.752
H 3.064 0.594 2.780
H 3.621 -1.031 3.233
H -0.814 -0.784 1.415
H -0.555 0.804 0.675

Bonds of each atom but hydrogen, with their lengths:
C1: C2 1.206, H13 1.062
C2: C1 1.206, C3 1.462
C3: C2 1.462, C4 1.532, H14 1.092, H15 1.091
C4: C3 1.532, C5 1.550, C12 1.533, H16 1.092
C5: C4 1.550, C6 1.535, H17 1.089, H18 1.090
C6: C5 1.535, C7 1.529, H19 1.090, H20 1.093
C7: C6 1.529, C8 1.514, C12 1.527, H21 1.094
C8: C7 1.514, C9 1.514, H22 1.096, H23 1.096
C9: C8 1.514, C10 1.508, O11 1.211
C10: C9 1.508, H24 1.090, H25 1.090, H26 1.086
O11: C9 1.211
C12: C4 1.533, C7 1.527, H27 1.088, H28 1.095

Double bond: C9=O11
Triple bond: C1#C2

Angles: C1–C2–C3 178°, C2–C3–C4 113°, C3–C4–C5 114°, C3–C4–C12 114°, C5–C4–C12 105°, C4–C5–C6 106°, C5–C6–C7 104°, C6–C7–C8 114°, C6–C7–C12 102°, C8–C7–C12 114°, C7–C8–C9 114°, C8–C9–C10 116°, C8–C9–O11 122°, C10–C9–O11 122°, C4–C12–C7 104°

# CSCC(=O)N(C)CS

20
CSCC(=O)N(C)CS
C 1.803 -1.764 1.253
S 2.126 -0.913 -0.301
C 0.553 -1.219 -1.143
C -0.597 -0.572 -0.407
O -1.287 -1.239 0.353
N -0.835 0.758 -0.598
C 0.118 1.685 -1.177
C -1.847 1.342 0.249
S -1.289 1.691 1.949
H 0.972 -1.308 1.786
H 2.710 -1.671 1.845
H 1.592 -2.816 1.075
H 0.355 -2.287 -1.171
H 0.673 -0.853 -2.159
H 0.731 2.147 -0.402
H 0.775 1.181 -1.876
H -0.426 2.460 -1.715
H -2.700 0.677 0.296
H -2.144 2.299 -0.172
H -1.285 0.404 2.316

Bonds of each atom but hydrogen, with their lengths:
C1: S2 1.801, H10 1.087, H11 1.087, H12 1.088
S2: C1 1.801, C3 1.810
C3: S2 1.810, C4 1.511, H13 1.087, H14 1.087
C4: C3 1.511, O5 1.224, N6 1.365
O5: C4 1.224
N6: C4 1.365, C7 1.450, C8 1.443
C7: N6 1.450, H15 1.091, H16 1.084, H17 1.089
C8: N6 1.443, S9 1.823, H18 1.083, H19 1.087
S9: C8 1.823, H20 1.338

Double bond: C4=O5

Angles: C1–S2–C3 100°, S2–C3–C4 111°, C3–C4–O5 120°, C3–C4–N6 119°, O5–C4–N6 121°, C4–N6–C7 124°, C4–N6–C8 116°, C7–N6–C8 116°, N6–C8–S9 114°

# CCN(C(=O)O)c1ccccc1

23
CCN(C(=O)O)c1ccccc1
C -0.597 0.820 2.505
C -1.246 -0.240 1.632
N -1.106 0.062 0.208
C -2.063 0.832 -0.368
O -3.058 1.240 0.193
O -1.806 1.084 -1.673
C 0.124 -0.259 -0.436
C 1.006 0.742 -0.831
C 2.212 0.405 -1.431
C 2.551 -0.931 -1.619
C 1.674 -1.930 -1.214
C 0.460 -1.596 -0.626
H -1.085 1.781 2.353
H -0.684 0.551 3.557
H 0.461 0.921 2.264
H -0.788 -1.213 1.803
H -2.308 -0.315 1.844
H -2.558 1.609 -1.969
H 0.737 1.777 -0.678
H 2.892 1.185 -1.743
H 3.492 -1.191 -2.083
H 1.929 -2.970 -1.363
H -0.237 -2.365 -0.323

Bonds of each atom but hydrogen, with their lengths:
C1: C2 1.519, H13 1.088, H14 1.089, H15 1.090
C2: C1 1.519, N3 1.462, H16 1.089, H17 1.086
N3: C2 1.462, C4 1.357, C7 1.425
C4: N3 1.357, O5 1.213, O6 1.354
O5: C4 1.213
O6: C4 1.354, H18 0.964
C7: N3 1.425, C8 1.391, C12 1.392
C8: C7 1.391, C9 1.389, H19 1.080
C9: C8 1.389, C10 1.391, H20 1.081
C10: C9 1.391, C11 1.390, H21 1.081
C11: C10 1.390, C12 1.390, H22 1.081
C12: C7 1.392, C11 1.390, H23 1.081

Double bond: C4=O5
Aromatic bonds: C7:C8, C7:C12, C8:C9, C9:C10, C10:C11, C11:C12

Angles: C1–C2–N3 112°, C2–N3–C4 118°, C2–N3–C7 118°, C4–N3–C7 123°, N3–C4–O5 125°, N3–C4–O6 112°, O5–C4–O6 123°, N3–C7–C8 121°, N3–C7–C12 119°, C8–C7–C12 120°, C7–C8–C9 120°, C8–C9–C10 120°, C9–C10–C11 120°, C10–C11–C12 120°, C7–C12–C11 120°

# C[C@H](CN)OC(=O)CF

19
C[C@H](CN)OC(=O)CF
C 1.096 -1.577 -0.690
C 0.367 -0.255 -0.751
C 1.271 0.901 -1.142
N 0.639 2.207 -1.203
O -0.144 0.083 0.564
C -1.294 -0.480 0.910
O -1.939 -1.244 0.238
C -1.760 -0.079 2.291
F -0.983 0.898 2.861
H 1.506 -1.817 -1.671
H 0.420 -2.377 -0.398
H 1.916 -1.522 0.025
H -0.487 -0.317 -1.427
H 1.702 0.673 -2.118
H 2.096 0.951 -0.431
H 0.225 2.430 -0.307
H -0.108 2.211 -1.885
H -1.739 -0.965 2.925
H -2.785 0.278 2.211

Bonds of each atom but hydrogen, with their lengths:
C1: C2 1.511, H10 1.090, H11 1.087, H12 1.089
C2: C1 1.511, C3 1.519, O5 1.451, H13 1.091
C3: C2 1.519, N4 1.452, H14 1.091, H15 1.090
N4: C3 1.452, H16 1.012, H17 1.012
O5: C2 1.451, C6 1.326
C6: O5 1.326, O7 1.205, C8 1.512
O7: C6 1.205
C8: C6 1.512, F9 1.372, H18 1.090, H19 1.088
F9: C8 1.372

Double bond: C6=O7

Angles: C1–C2–C3 113°, C1–C2–O5 110°, C3–C2–O5 105°, C2–C3–N4 116°, C2–O5–C6 116°, O5–C6–O7 126°, O5–C6–C8 113°, O7–C6–C8 121°, C6–C8–F9 113°